## Conformers, calculated (gas phase, atoms numbered as in the SMILES, hydrogens last, machine-learned potential, ±0.4 kJ/mol)

### CC(=O)OC[C@@H](O)[C@@H](O)[C@@H]1CO1

conformer: shape | energy above the lowest (kJ/mol)
- 1: C1-C2-O4-C5 178°; C2-O4-C5-C6 88°; O4-C5-C6-O7 -60°; C5-C6-O7-H19 -19°; C5-C6-C8-O9 60°; hydrogen bond O7-H···O3 2.00 Å; hydrogen bond O9-H···O12 2.16 Å | 0.0
- 2: C1-C2-O4-C5 -172°; C2-O4-C5-C6 -74°; O4-C5-C6-O7 91°; C5-C6-O7-H19 -40°; C5-C6-C8-O9 -177°; hydrogen bond O7-H···O3 1.85 Å; hydrogen bond O9-H···O7 2.11 Å | 2.3
- 3: C1-C2-O4-C5 179°; C2-O4-C5-C6 89°; O4-C5-C6-O7 55°; C5-C6-O7-H19 -45°; C5-C6-C8-O9 58°; hydrogen bond O9-H···O12 2.14 Å | 7.6
- 4: C1-C2-O4-C5 -178°; C2-O4-C5-C6 -83°; O4-C5-C6-O7 -170°; C5-C6-O7-H19 174°; C5-C6-C8-O9 -171°; hydrogen bond O9-H···O12 2.14 Å | 8.5
- 5: C1-C2-O4-C5 -180°; C2-O4-C5-C6 82°; O4-C5-C6-O7 71°; C5-C6-O7-H19 175°; C5-C6-C8-O9 -175°; hydrogen bond O9-H···O12 2.14 Å | 9.7

### CC(=O)OC[C@@H](O)[C@H](O)[C@@H]1CO1

- 1: C1-C2-O4-C5 173°; C2-O4-C5-C6 74°; O4-C5-C6-O7 -87°; C5-C6-O7-H19 33°; C5-C6-C8-O9 47°; hydrogen bond O7-H···O3 1.86 Å; hydrogen bond O9-H···O12 2.15 Å | 0.0
- 2: C1-C2-O4-C5 -178°; C2-O4-C5-C6 73°; O4-C5-C6-O7 -88°; C5-C6-O7-H19 27°; C5-C6-C8-O9 -83°; hydrogen bond O7-H···O3 1.84 Å; hydrogen bond O9-H···O7 2.20 Å | 0.2
- 3: C1-C2-O4-C5 -178°; C2-O4-C5-C6 -179°; O4-C5-C6-O7 174°; C5-C6-O7-H19 177°; C5-C6-C8-O9 -69°; hydrogen bond O7-H···O12 2.04 Å; hydrogen bond O9-H···O7 2.14 Å | 2.3
- 4: C1-C2-O4-C5 -180°; C2-O4-C5-C6 81°; O4-C5-C6-O7 68°; C5-C6-O7-H19 179°; C5-C6-C8-O9 -69°; hydrogen bond O7-H···O12 2.08 Å; hydrogen bond O9-H···O7 2.14 Å | 3.0
- 5: C1-C2-O4-C5 -178°; C2-O4-C5-C6 72°; O4-C5-C6-O7 -91°; C5-C6-O7-H19 37°; C5-C6-C8-O9 -75°; hydrogen bond O7-H···O3 1.89 Å; hydrogen bond O9-H···O12 2.16 Å | 5.1

### CC(=O)OC[C@@H](O)[C@H](O)[C@H]1CO1

- 1: C1-C2-O4-C5 -175°; C2-O4-C5-C6 -74°; O4-C5-C6-O7 91°; C5-C6-O7-H19 -39°; C5-C6-C8-O9 -171°; hydrogen bond O7-H···O3 1.86 Å; hydrogen bond O9-H···O7 2.05 Å | 0.0
- 2: C1-C2-O4-C5 -174°; C2-O4-C5-C6 -78°; O4-C5-C6-O7 87°; C5-C6-O7-H19 -32°; C5-C6-C8-O9 -65°; hydrogen bond O7-H···O3 1.85 Å; hydrogen bond O9-H···O7 2.19 Å | 0.8
- 3: C1-C2-O4-C5 -175°; C2-O4-C5-C6 -76°; O4-C5-C6-O7 90°; C5-C6-O7-H19 -36°; C5-C6-C8-O9 62°; hydrogen bond O7-H···O3 1.88 Å; hydrogen bond O9-H···O12 2.24 Å | 0.9
- 4: C1-C2-O4-C5 -179°; C2-O4-C5-C6 81°; O4-C5-C6-O7 72°; C5-C6-O7-H19 171°; C5-C6-C8-O9 -173°; hydrogen bond O7-H···O9 2.20 Å; hydrogen bond O9-H···O12 2.12 Å | 6.3
- 5: C1-C2-O4-C5 -179°; C2-O4-C5-C6 -177°; O4-C5-C6-O7 60°; C5-C6-O7-H19 -56°; C5-C6-C8-O9 -175°; hydrogen bond O9-H···O7 2.15 Å | 6.5

### NC(=O)[C@@H]1C[C@@H]1NC(=O)c1nnsn1

- 1: H15-N1-C2-O3 178°; N1-C2-C4-C5 -151°; C5-C6-N7-C8 144°; C6-N7-C8-O9 -2°; N7-C8-C10-N11 0°; hydrogen bond N7-H···O3 2.09 Å | 0.0
- 2: H15-N1-C2-O3 174°; N1-C2-C4-C5 -152°; C5-C6-N7-C8 154°; C6-N7-C8-O9 -3°; N7-C8-C10-N11 0°; hydrogen bond N7-H···O3 2.13 Å | 0.1
- 3: H15-N1-C2-O3 157°; N1-C2-C4-C5 -165°; C5-C6-N7-C8 -136°; C6-N7-C8-O9 -7°; N7-C8-C10-N11 -1° | 0.4
- 4: H15-N1-C2-O3 180°; N1-C2-C4-C5 -152°; C5-C6-N7-C8 149°; C6-N7-C8-O9 -4°; N7-C8-C10-N11 178°; hydrogen bond N7-H···O3 2.09 Å | 2.2
- 5: H15-N1-C2-O3 158°; N1-C2-C4-C5 -164°; C5-C6-N7-C8 -136°; C6-N7-C8-O9 -10°; N7-C8-C10-N11 -179° | 3.5